## Calculated electron affinities of radicals (gas phase, 298.15 K, machine-learned potential, ±0.5 kcal/mol)

{"radical": "C[N]S(=O)(=O)CS(C)(=O)=O", "anion": "C[N-]S(=O)(=O)CS(C)(=O)=O", "electron_affinity_kcal_per_mol": 83.5}
{"radical": "CNS(=O)(=O)[CH]S(C)(=O)=O", "anion": "CNS(=O)(=O)[CH-]S(C)(=O)=O", "electron_affinity_kcal_per_mol": 80.1}
{"radical": "[CH2]S(=O)(=O)CS(=O)(=O)NC", "anion": "[CH2-]S(=O)(=O)CS(=O)(=O)NC", "electron_affinity_kcal_per_mol": 65.8}
{"radical": "C[N]S(=O)(=O)C[N+](=O)[O-]", "anion": "C[N-]S(=O)(=O)C[N+](=O)[O-]", "electron_affinity_kcal_per_mol": 83.2}
{"radical": "C[N]S(=O)(=O)Cc1ccccc1", "anion": "C[N-]S(=O)(=O)Cc1ccccc1", "electron_affinity_kcal_per_mol": 68.3}
{"radical": "CNS(=O)(=O)[CH]c1ccccc1", "anion": "CNS(=O)(=O)[CH-]c1ccccc1", "electron_affinity_kcal_per_mol": 53.1}
{"radical": "C[N]S(C)(=O)=O", "anion": "C[N-]S(C)(=O)=O", "electron_affinity_kcal_per_mol": 64.6}
{"radical": "[CH2]S(=O)(=O)NC", "anion": "[CH2-]S(=O)(=O)NC", "electron_affinity_kcal_per_mol": 49.7}
{"radical": "COC(=O)[CH]NS(=O)(=O)CBr", "anion": "COC(=O)[CH-]NS(=O)(=O)CBr", "electron_affinity_kcal_per_mol": 53.8}
{"radical": "COC(=O)C[N]S(=O)(=O)CBr", "anion": "COC(=O)C[N-]S(=O)(=O)CBr", "electron_affinity_kcal_per_mol": 83.3}
{"radical": "COC(=O)CNS(=O)(=O)[CH]Br", "anion": "COC(=O)CNS(=O)(=O)[CH-]Br", "electron_affinity_kcal_per_mol": 58.7}
{"radical": "COC(=O)[CH]NS(=O)(=O)CC#N", "anion": "COC(=O)[CH-]NS(=O)(=O)CC#N", "electron_affinity_kcal_per_mol": 57.7}
{"radical": "COC(=O)C[N]S(=O)(=O)CC#N", "anion": "COC(=O)C[N-]S(=O)(=O)CC#N", "electron_affinity_kcal_per_mol": 88.9}
{"radical": "COC(=O)CNS(=O)(=O)[CH]C#N", "anion": "COC(=O)CNS(=O)(=O)[CH-]C#N", "electron_affinity_kcal_per_mol": 72.5}
{"radical": "COC(=O)[CH]NS(=O)(=O)CC(=O)O", "anion": "COC(=O)[CH-]NS(=O)(=O)CC(=O)O", "electron_affinity_kcal_per_mol": 62.8}
{"radical": "COC(=O)C[N]S(=O)(=O)CC(=O)O", "anion": "COC(=O)C[N-]S(=O)(=O)CC(=O)O", "electron_affinity_kcal_per_mol": 80.3}
{"radical": "COC(=O)CNS(=O)(=O)[CH]C(=O)O", "anion": "COC(=O)CNS(=O)(=O)[CH-]C(=O)O", "electron_affinity_kcal_per_mol": 76.5}
{"radical": "COC(=O)CNS(=O)(=O)CC([O])=O", "anion": "COC(=O)CNS(=O)(=O)CC(=O)[O-]", "electron_affinity_kcal_per_mol": 101.1}
{"radical": "COC(=O)[CH]NS(=O)(=O)CC(=O)OC", "anion": "COC(=O)[CH-]NS(=O)(=O)CC(=O)OC", "electron_affinity_kcal_per_mol": 49.1}
{"radical": "COC(=O)C[N]S(=O)(=O)CC(=O)OC", "anion": "COC(=O)C[N-]S(=O)(=O)CC(=O)OC", "electron_affinity_kcal_per_mol": 80.8}
{"radical": "COC(=O)[CH]S(=O)(=O)NCC(=O)OC", "anion": "COC(=O)[CH-]S(=O)(=O)NCC(=O)OC", "electron_affinity_kcal_per_mol": 71.8}